Calculated forces (±0.009 eV/Å), one bond to hydrogen stretched or pressed. Atoms in the order of the SMILES, hydrogens last

molecule	bond	relaxed length (Å)	length (Å)	force on H, away from its neighbour (eV/Å)	energy above the relaxed shape (eV)
COC/C=C/C=N/c1ccc(C(F)(F)F)cc1	C3–H22	1.11	0.97	5.95	0.34